Conformers (calculated, isolated molecules, atoms numbered as in the SMILES, hydrogens last, ±0.004 eV):

**CC(=O)N/C(=N/c1cncc(C(C)=O)n1)c1cncn1C(C)=O**

conformer	shape	energy above the lowest (eV)
1	C1-C2-N4-C5 -173°; C2-N4-C5-N6 176°; C5-N6-C7-C8 -142°; C10-C11-C12-C13 175°; N4-C5-C16-C17 -105°	0.000
2	C1-C2-N4-C5 -174°; C2-N4-C5-N6 172°; C5-N6-C7-C8 -145°; C10-C11-C12-C13 -4°; N4-C5-C16-C17 -101°	0.059
3	C1-C2-N4-C5 178°; C2-N4-C5-N6 -180°; C5-N6-C7-C8 64°; C10-C11-C12-C13 -180°; N4-C5-C16-C17 -110°	0.060
4	C1-C2-N4-C5 3°; C2-N4-C5-N6 9°; C5-N6-C7-C8 -137°; C10-C11-C12-C13 -176°; N4-C5-C16-C17 55°	0.073
5	C1-C2-N4-C5 -1°; C2-N4-C5-N6 -21°; C5-N6-C7-C8 149°; C10-C11-C12-C13 2°; N4-C5-C16-C17 96°	0.078

**CC(=O)NC(=O)C1(C)C[C@H]2CCC[C@@H]2C1**

conformer	shape	energy above the lowest (eV)
1	C1-C2-N4-C5 1°; C2-N4-C5-O6 -2°; N4-C5-C7-C8 -70°	0.000
2	C1-C2-N4-C5 0°; C2-N4-C5-O6 -1°; N4-C5-C7-C8 -70°	0.000
3	C1-C2-N4-C5 0°; C2-N4-C5-O6 0°; N4-C5-C7-C8 173°	0.010
4	C1-C2-N4-C5 1°; C2-N4-C5-O6 1°; N4-C5-C7-C8 57°	0.021

**CC(=O)NC(=O)[C@]1(C)C[C@@H]2CCC[C@@H]2C1**

conformer	shape	energy above the lowest (eV)
1	C1-C2-N4-C5 0°; C2-N4-C5-O6 0°; N4-C5-C7-C8 -74°	0.000
2	C1-C2-N4-C5 -1°; C2-N4-C5-O6 -1°; N4-C5-C7-C8 -74°	0.058
3	C1-C2-N4-C5 0°; C2-N4-C5-O6 0°; N4-C5-C7-C8 -179°	0.077

**CC(=O)NC(=O)[C@]1(O)CCCCC[C@H](S(N)(=O)=O)S1**

conformer	shape	energy above the lowest (eV)
1	C1-C2-N4-C5 2°; C2-N4-C5-O6 -1°; N4-C5-C7-O8 19°; C5-C7-O8-H24 84°; C13-C14-S15-N16 -74°; hydrogen bond O8-H···O18 1.96 Å	0.000
2	C1-C2-N4-C5 2°; C2-N4-C5-O6 1°; N4-C5-C7-O8 15°; C5-C7-O8-H24 84°; C13-C14-S15-N16 59°; hydrogen bond O8-H···O17 2.00 Å	0.048
3	C1-C2-N4-C5 1°; C2-N4-C5-O6 -2°; N4-C5-C7-O8 179°; C5-C7-O8-H24 5°; C13-C14-S15-N16 178°; hydrogen bond O8-H···O6 1.90 Å	0.082
4	C1-C2-N4-C5 178°; C2-N4-C5-O6 0°; N4-C5-C7-O8 14°; C5-C7-O8-H24 86°; C13-C14-S15-N16 -71°; hydrogen bond N4-H···O8 2.08 Å; hydrogen bond O8-H···O18 1.95 Å	0.191
5	C1-C2-N4-C5 -4°; C2-N4-C5-O6 4°; N4-C5-C7-O8 -17°; C5-C7-O8-H24 -98°; C13-C14-S15-N16 177°	0.247

**CC(=O)NC(=O)[C@]1(O)CCCCC[C@@H](S(N)(=O)=O)S1**

conformer	shape	energy above the lowest (eV)
1	C1-C2-N4-C5 1°; C2-N4-C5-O6 0°; N4-C5-C7-O8 -10°; C5-C7-O8-H24 173°; C13-C14-S15-N16 -176°	0.000
2	C1-C2-N4-C5 4°; C2-N4-C5-O6 5°; N4-C5-C7-O8 -170°; C5-C7-O8-H24 -7°; C13-C14-S15-N16 75°; hydrogen bond N4-H···O18 1.99 Å; hydrogen bond O8-H···O6 1.87 Å	0.067
3	C1-C2-N4-C5 3°; C2-N4-C5-O6 10°; N4-C5-C7-O8 -24°; C5-C7-O8-H24 176°; C13-C14-S15-N16 -61°	0.117
4	C1-C2-N4-C5 2°; C2-N4-C5-O6 -20°; N4-C5-C7-O8 160°; C5-C7-O8-H24 21°; C13-C14-S15-N16 -63°; hydrogen bond O8-H···O6 1.97 Å	0.165
5	C1-C2-N4-C5 -166°; C2-N4-C5-O6 166°; N4-C5-C7-O8 -40°; C5-C7-O8-H24 60°; C13-C14-S15-N16 -169°; hydrogen bond O8-H···O3 1.70 Å	0.356

**CC(=O)NC(=O)[C@H]1C[C@@H]1/N=C/c1ccc(C#N)cc1S(C)(=O)=O**

conformer	shape	energy above the lowest (eV)
1	C1-C2-N4-C5 1°; C2-N4-C5-O6 1°; N4-C5-C7-C8 153°; C8-C9-N10-C11 147°; N10-C11-C12-C13 13°	0.000
2	C1-C2-N4-C5 179°; C2-N4-C5-O6 -164°; N4-C5-C7-C8 172°; C8-C9-N10-C11 -90°; N10-C11-C12-C13 18°	0.023
3	C1-C2-N4-C5 1°; C2-N4-C5-O6 1°; N4-C5-C7-C8 157°; C8-C9-N10-C11 162°; N10-C11-C12-C13 145°	0.062
4	C1-C2-N4-C5 178°; C2-N4-C5-O6 180°; N4-C5-C7-C8 155°; C8-C9-N10-C11 150°; N10-C11-C12-C13 7°	0.150
5	C1-C2-N4-C5 -179°; C2-N4-C5-O6 -177°; N4-C5-C7-C8 156°; C8-C9-N10-C11 -33°; N10-C11-C12-C13 22°	0.168